Conformers, calculated (isolated molecules, atoms numbered as in the SMILES, hydrogens last, ±0.1 kcal/mol)

C=C[C@@H](Cl)CCc1ccc(F)cc1:

conformer	shape	energy above the lowest (kcal/mol)
1	C1-C2-C3-Cl4 118°; C2-C3-C5-C6 178°; C3-C5-C6-C7 -58°; C5-C6-C7-C8 104°	0.00
2	C1-C2-C3-Cl4 116°; C2-C3-C5-C6 64°; C3-C5-C6-C7 62°; C5-C6-C7-C8 -114°	0.53
3	C1-C2-C3-Cl4 -4°; C2-C3-C5-C6 172°; C3-C5-C6-C7 -60°; C5-C6-C7-C8 101°	0.71
4	C1-C2-C3-Cl4 119°; C2-C3-C5-C6 176°; C3-C5-C6-C7 -177°; C5-C6-C7-C8 91°	1.05
5	C1-C2-C3-Cl4 118°; C2-C3-C5-C6 64°; C3-C5-C6-C7 176°; C5-C6-C7-C8 86°	1.32

COP(=O)(OC)O[C@@H](C)CCO:

conformer	shape	energy above the lowest (kcal/mol)
1	C1-O2-P3-O4 53°; O2-P3-O5-C6 51°; O2-P3-O7-C8 168°; P3-O7-C8-C9 123°; O7-C8-C10-C11 62°; hydrogen bond O12-H···O4 1.89 Å	0.00
2	C1-O2-P3-O4 35°; O2-P3-O5-C6 -74°; O2-P3-O7-C8 -49°; P3-O7-C8-C9 107°; O7-C8-C10-C11 59°	2.78
3	C1-O2-P3-O4 18°; O2-P3-O5-C6 -55°; O2-P3-O7-C8 -65°; P3-O7-C8-C9 162°; O7-C8-C10-C11 118°; hydrogen bond O12-H···O4 1.90 Å	3.29
4	C1-O2-P3-O4 39°; O2-P3-O5-C6 -75°; O2-P3-O7-C8 148°; P3-O7-C8-C9 140°; O7-C8-C10-C11 -61°	4.19
5	C1-O2-P3-O4 45°; O2-P3-O5-C6 169°; O2-P3-O7-C8 -87°; P3-O7-C8-C9 99°; O7-C8-C10-C11 65°	5.43

C=CO[C@@H](C=C)c1ccc(OC)cc1:

conformer	shape	energy above the lowest (kcal/mol)
1	C1-C2-O3-C4 3°; C2-O3-C4-C5 162°; O3-C4-C5-C6 130°; O3-C4-C7-C8 146°; C9-C10-O11-C12 0°	0.00
2	C1-C2-O3-C4 2°; C2-O3-C4-C5 165°; O3-C4-C5-C6 0°; O3-C4-C7-C8 141°; C9-C10-O11-C12 1°	0.21
3	C1-C2-O3-C4 3°; C2-O3-C4-C5 165°; O3-C4-C5-C6 0°; O3-C4-C7-C8 142°; C9-C10-O11-C12 -180°	0.25
4	C1-C2-O3-C4 -7°; C2-O3-C4-C5 82°; O3-C4-C5-C6 5°; O3-C4-C7-C8 113°; C9-C10-O11-C12 0°	0.87
5	C1-C2-O3-C4 -7°; C2-O3-C4-C5 82°; O3-C4-C5-C6 4°; O3-C4-C7-C8 133°; C9-C10-O11-C12 -178°	1.19

NC(=O)c1cccc(/C=N/c2ccnc3ccccc23)c1:

conformer	shape	energy above the lowest (kcal/mol)
1	H22-N1-C2-O3 164°; N1-C2-C4-C5 166°; C7-C8-C9-N10 -177°; C9-N10-C11-C12 52°	0.00
2	H22-N1-C2-O3 160°; N1-C2-C4-C5 -18°; C7-C8-C9-N10 2°; C9-N10-C11-C12 50°	0.19
3	H22-N1-C2-O3 160°; N1-C2-C4-C5 -18°; C7-C8-C9-N10 4°; C9-N10-C11-C12 53°	0.21
4	H22-N1-C2-O3 -159°; N1-C2-C4-C5 18°; C7-C8-C9-N10 2°; C9-N10-C11-C12 51°	0.23
5	H22-N1-C2-O3 -159°; N1-C2-C4-C5 21°; C7-C8-C9-N10 -175°; C9-N10-C11-C12 52°	1.10

NC(=O)c1cccc(/C=N\c2ccnc3ccccc23)c1:

conformer	shape	energy above the lowest (kcal/mol)
1	H22-N1-C2-O3 -163°; N1-C2-C4-C5 -161°; C7-C8-C9-N10 156°; C9-N10-C11-C12 -77°	0.00
2	H22-N1-C2-O3 162°; N1-C2-C4-C5 162°; C7-C8-C9-N10 -160°; C9-N10-C11-C12 -107°	0.06
3	H22-N1-C2-O3 161°; N1-C2-C4-C5 160°; C7-C8-C9-N10 -156°; C9-N10-C11-C12 -110°	0.07
4	H22-N1-C2-O3 -7°; N1-C2-C4-C5 -163°; C7-C8-C9-N10 165°; C9-N10-C11-C12 106°	0.10
5	H22-N1-C2-O3 -160°; N1-C2-C4-C5 17°; C7-C8-C9-N10 27°; C9-N10-C11-C12 75°	2.08

OCC[C@@H]1CCCc2cnccc21:

conformer	shape	energy above the lowest (kcal/mol)
1	H14-O1-C2-C3 -178°; O1-C2-C3-C4 -57°; C2-C3-C4-C5 -54°	0.00
2	H14-O1-C2-C3 -66°; O1-C2-C3-C4 -56°; C2-C3-C4-C5 -62°	0.22
3	H14-O1-C2-C3 -179°; O1-C2-C3-C4 179°; C2-C3-C4-C5 69°	0.85
4	H14-O1-C2-C3 -176°; O1-C2-C3-C4 -171°; C2-C3-C4-C5 -57°	0.90
5	H14-O1-C2-C3 60°; O1-C2-C3-C4 -176°; C2-C3-C4-C5 -58°	1.01